Computed enthalpies of isomers of C11H19NOS (isolated molecules, 298.15 K, machine-learned potential, ±1 kJ/mol):

isomer,relative enthalpy (kJ/mol)
C1CN[C@]23OCC[C@H]2CSCC[C@@H]3C1,0.0
C1CN[C@]23OCC[C@H]2CSCC[C@H]3C1,2.1
C1CN[C@]23OCC[C@@H]2CSCC[C@@H]3C1,3.6
C1CN[C@]23OCC[C@@H]2CSCC[C@H]3C1,27.2